# Tautomers, calculated (gas phase, 298.15 K, ±0.5 kcal/mol)

| tautomer A | tautomer B | ΔH (A to B) (kcal/mol) | ΔG (A to B) (kcal/mol) | B at equilibrium (%) |
| --- | --- | --- | --- | --- |
| CCC1=NC(=C(O)O)N=C1 | CCc1c[nH]c(C(=O)O)n1 | -22.3 | -22.4 | >99 |
| CC=c1cnc(=C(O)O)[nH]1 | CCc1c[nH]c(C(=O)O)n1 | -43.0 | -41.8 | >99 |
| CCC1=NC(C(=O)O)N=C1 | CCc1c[nH]c(C(=O)O)n1 | -22.7 | -22.1 | >99 |
| CCc1cnc(C(=O)O)[nH]1 | CCc1c[nH]c(C(=O)O)n1 | -0.3 | -0.4 | 66 |
| COc1nc(=S)[nH]o1 | COc1nc(S)no1 | -9.8 | -10.1 | >99 |